Geometry (calculated, gas phase, Å, at the energy minimum):

38
C14H18N2O4
C 0.2714 1.5662 -4.5834
H 0.9503 2.2950 -5.0036
H -1.8036 -0.9437 -5.4949
H 1.1040 1.1759 1.8001
C -0.3745 1.1604 3.3823
H -0.2495 0.7177 -6.4883
H -1.8237 0.5842 4.8858
C 0.2374 0.5939 2.1053
H 0.4162 1.2429 4.1326
H 0.6115 2.2239 -2.5628
H -2.3382 0.2741 3.2353
C 1.2034 -1.4443 1.0761
C -1.2733 -0.2458 -4.8625
N -1.0576 0.5296 -1.2752
H -1.3954 -0.1012 1.0396
H 2.4853 -0.7752 -1.1075
O 2.4884 -1.1095 0.9339
H 4.0639 -1.0573 -0.3226
H -0.7506 2.1630 3.1844
H -0.1781 -1.2456 4.7666
O -0.4564 -1.6303 2.7583
C -0.7857 0.5997 -2.6524
H -1.7601 -1.8729 4.2728
C 3.0264 -1.3655 -0.3722
N -0.7092 0.6383 1.0001
C -0.2063 0.9041 -0.2632
H -2.1291 -1.0263 -3.0573
C -0.9677 -1.1774 4.0079
O 0.8643 1.4544 -0.4433
C -0.4017 0.6835 -5.4194
C 0.6587 -0.8648 2.3624
O 0.5540 -2.0409 0.2582
H 2.9458 -2.4217 -0.6128
H 1.4400 -0.8891 3.1300
C -1.4611 -0.2912 -3.4886
C -1.4782 0.2484 3.9074
H -1.8066 -0.0912 -1.0235
C 0.0857 1.5387 -3.2054

Structure: COC(=O)[C@@H]1OCCC[C@@H]1NC(=O)Nc1ccccc1

38
C14H18N2O4
H 4.4517 -5.2243 -0.0136
C -1.7118 1.3036 -1.2830
C -4.0554 4.0674 -1.9916
C -2.2815 2.7197 -1.3236
O -1.6790 3.6969 -0.9594
H -0.4355 1.0432 1.9001
H 1.1420 -2.2112 -0.7096
C 3.1247 -3.5511 -0.0616
H -1.6039 2.2318 1.3402
H 0.1089 1.9743 -0.3571
C 4.9675 -2.2716 1.5497
H -5.0331 3.9277 -2.4369
H 5.6847 -1.7628 2.1786
H -2.8707 0.3227 2.2470
H -4.0974 -0.3947 0.1476
C 1.2587 -0.3532 0.1130
H 3.6289 -0.5848 1.4956
C -2.3525 0.2075 1.2942
H -1.9541 -0.8091 1.2677
H -3.4249 4.6836 -2.6269
C 2.8805 -2.2403 0.3580
O -3.4999 2.7515 -1.8684
C 3.8109 -1.5954 1.1740
H -1.2822 1.1267 -2.2714
H 2.4018 -4.0536 -0.6930
C -1.2212 1.2231 1.1687
C -0.6134 1.1723 -0.2344
O -2.6961 0.3048 -1.1145
C 4.2815 -4.2113 0.3229
N 0.0612 -0.0865 -0.5101
H -0.5481 -0.8607 -0.7189
O 1.8758 0.4905 0.7344
H -4.1387 4.5339 -1.0136
H -3.8508 1.3527 0.2427
H 6.1183 -4.0832 1.4333
N 1.6800 -1.6529 -0.0708
C -3.3414 0.3864 0.1575
C 5.2146 -3.5734 1.1332

Structure: COC(=O)[C@@H]1OCCC[C@H]1NC(=O)Nc1ccccc1

36
C12H16N2O6
H -3.4142 0.8539 -0.2779
H -2.3311 -1.2645 0.3170
O 0.0172 2.4897 1.7957
C 2.2613 1.6371 -0.8397
H -1.5820 -3.8931 1.7566
C -3.3333 1.1681 -1.3155
H 2.4147 0.1499 -3.1781
O -2.4823 -1.1567 1.2681
H -3.7841 2.1427 -1.4557
H 0.6358 -3.7960 3.3591
C 2.3264 -0.4177 -2.2432
N -0.2976 0.4470 2.7366
O -1.9495 1.3356 -1.6665
H 0.3347 1.1664 -2.7494
H 2.3890 2.3130 -1.6900
C -1.4146 -1.6565 1.9436
C 0.7681 1.3788 -0.6489
N 0.4809 0.6378 0.5611
C 0.0323 -3.0165 2.9329
H 0.4795 -0.3682 0.5284
C -1.0686 -3.0310 2.1427
H -0.6571 0.9457 3.5326
C -1.2132 0.2306 -1.6099
C 2.9977 0.3297 -1.1063
H -3.7967 0.4295 -1.9634
H 2.6467 2.1429 0.0444
C 0.2457 0.5629 -1.8377
H 2.7614 -1.4022 -2.3947
C 0.0643 1.2781 1.6877
O 0.9468 -0.6477 -1.9667
H 0.2293 2.3220 -0.5847
C -0.4941 -0.9156 2.6205
O -1.6459 -0.8686 -1.3628
H 2.9829 -0.2955 -0.2118
H 4.0422 0.5167 -1.3576
O 0.4074 -1.7485 3.2331

Structure: COC(=O)[C@@H]1OCCC[C@@H]1NC(=O)Nc1occc1O

36
C12H16N2O6
H -0.3731 1.3956 0.2284
H 3.8764 0.9241 2.0339
H -2.5689 1.0923 0.3035
C 1.6467 1.9271 -1.0772
O -3.0667 -2.7921 -0.9282
H 3.2613 -1.8111 0.8321
C 1.1695 -0.0047 0.4501
H 1.9610 3.4355 -3.1968
H 1.2554 -0.7034 -0.3875
C -3.6152 -0.6676 0.1579
C 1.9506 2.3583 -3.3373
C 3.1231 -1.0502 1.6023
C 3.9203 0.1820 1.2268
C -3.8941 -1.8985 -0.3463
C -5.2996 -2.0899 -0.1456
C 1.6477 -0.6919 1.7242
H 2.0010 1.9055 0.9961
C 2.0964 1.1913 0.1664
H -6.7279 -0.6400 0.7699
H 1.0341 -1.5719 1.9034
H -5.8702 -2.9566 -0.4262
N -2.4558 0.0940 0.2725
O -1.0110 -1.6617 0.4021
O -4.7363 -0.0837 0.6659
N -0.2039 0.4600 0.5708
O 2.3973 1.7012 -2.1411
C -5.7565 -0.9649 0.4501
O 0.6522 2.6218 -1.0761
C -1.2103 -0.4500 0.4121
H -2.1806 -2.6050 -0.5672
H 2.6536 2.0612 -4.1055
H 1.4954 -0.0007 2.5582
H 0.9433 2.0371 -3.5869
H 3.4978 -1.4589 2.5414
O 3.4240 0.7665 0.0270
H 4.9630 -0.0509 1.0271

Structure: COC(=O)[C@@H]1OCCC[C@H]1NC(=O)Nc1occc1O

52
C17H28O7
H -2.3604 1.0798 1.8187
O 2.0860 -4.1979 1.1854
H 0.7801 -2.0067 -0.2309
C -0.7653 0.1755 0.7060
O 0.5522 -4.7531 2.7171
H -0.4002 -3.2392 0.1473
C -1.1379 -1.2732 0.4141
H 1.5467 -1.8914 1.9544
H 3.5427 2.2610 -2.0542
C 3.0476 0.9921 -0.3863
H -2.3512 0.4180 -3.7454
H -1.3798 0.1429 -5.2181
H 1.2840 3.0518 -2.1360
O -3.0147 0.5948 -1.4443
H -1.7514 2.0886 0.5367
C -0.3104 -2.0960 3.0280
C -1.5995 0.8318 -4.4115
H 1.0395 0.0383 1.8532
H 2.7371 -0.0411 -0.2229
H 0.0969 -2.4880 3.9589
H 3.8045 0.5353 -2.3697
C 1.0535 -3.9160 2.0122
H 4.0262 1.1300 0.0759
O 1.8891 1.1170 -2.5146
C 3.1500 1.2501 -1.8772
H 2.2655 -5.1404 1.2935
C 0.9438 2.0146 -1.9992
H -2.6294 1.4314 -1.7320
H -0.0538 -0.2331 4.0879
H -1.6045 -0.3761 3.3136
O 0.0878 0.5219 -0.4056
C 0.6809 1.8044 -0.5019
H -1.2560 -2.6179 2.8839
O -0.3565 0.9889 -3.7066
O -1.3154 2.5867 -2.4577
H -1.5626 -1.2975 -0.5893
H -1.9316 -1.5712 1.1013
H -4.0438 1.3776 0.1695
C 2.0247 1.9461 0.2158
H -3.6018 -0.3192 0.2433
C -0.5397 -0.5716 3.1721
H 1.9195 1.8018 1.2864
H 2.3612 2.9775 0.0685
C 0.0039 -2.2808 0.4817
H -0.0067 2.5875 -0.1752
H -1.9324 1.7902 -4.8002
C -3.2420 0.6651 -0.0522
C -2.0261 1.0591 0.7771
C 0.6286 -2.4770 1.8897
C -0.0020 0.2963 2.0333
H -0.0131 1.3423 2.3525
C -0.3638 1.8893 -2.7468

Structure: COC(=O)[C@@H]1OCCC[C@@H]1O[C@]1(CCO)CCC[C@@H](C(=O)O)CC1

52
C17H28O7
O -0.4347 -1.0542 0.6631
O 2.7563 -1.0457 -0.0390
O 1.9912 -0.9324 -2.1456
C 1.0683 3.0624 0.2649
H 1.8887 2.5968 -0.2885
H -2.0430 -4.7699 -1.4488
H 2.5243 5.8966 0.1565
O -2.8948 -1.5532 2.0555
C -0.3287 1.0915 -0.5303
H -1.6212 -3.4380 -2.5231
H -1.0887 2.9846 0.2554
H 0.2282 -5.0571 -2.5319
C 1.2277 4.5538 0.1214
H -4.2809 -0.1776 1.5480
H 1.3126 1.1089 3.1357
H -0.3590 3.0893 -1.3182
H 2.8771 0.3265 -3.4440
C 0.9242 -2.4643 -0.6980
H -1.1027 1.7197 2.2561
H -0.9109 0.8741 -1.4274
C -1.3629 -3.9276 -1.5819
O 2.5213 4.9329 0.2136
H -0.7068 0.0878 2.7391
H 0.6784 0.7185 -0.7159
C -2.4595 0.3215 0.5305
H 2.2631 2.9888 2.0405
C -1.4982 -2.9504 -0.4204
H -1.9497 -1.6618 1.9032
H 0.5687 3.3402 2.3369
H 1.1712 -2.9935 0.2294
C -0.4817 0.8573 2.0000
H -3.0212 0.4371 2.6073
H -2.7446 -0.2460 -0.3592
C 0.9914 1.2523 2.1032
C 1.2485 2.7145 1.7496
H -0.6718 -1.2172 -1.4067
H -2.5014 -2.5338 -0.3622
O 0.3348 5.3477 -0.0274
C 2.0003 -1.4186 -0.8997
H -2.7766 1.3543 0.3583
H 3.9912 -0.3923 -2.2456
C -0.9290 0.3119 0.6447
H 2.8895 0.9011 -1.7522
C -0.4680 -1.8335 -0.5287
C -3.2097 -0.2072 1.7435
H -1.3223 -3.4773 0.5222
C -0.2573 2.6104 -0.3443
H 0.3198 -4.9951 -0.7617
C 3.0076 0.0405 -2.4071
C 0.0646 -4.4241 -1.6632
O 0.9655 -3.3358 -1.8067
H 1.6103 0.5859 1.4990

Structure: COC(=O)[C@@H]1OCCC[C@H]1O[C@@]1(CCO)CCC[C@H](C(=O)O)CC1